**Bond dissociation enthalpies (computed, isolated molecules, 298.15 K, some bonds left out, ±0.02 eV)**

C=CC1CN(Cl)CCO1:

| bond | radicals formed | bond dissociation enthalpy (eV) |
| --- | --- | --- |
| C-H | [CH]=CC1CN(Cl)CCO1 + [H] (hydrogen atom) | 4.855 |
| C-H | C=[C]C1CN(Cl)CCO1 + [H] (hydrogen atom) | 4.768 |
| C-C | [CH]=C (vinyl radical) + ClN1C[CH]OCC1 | 4.298 |
| C-H | C=CC1CN(Cl)C[CH]O1 + [H] (hydrogen atom) | 4.226 |
| C-H | C=CC1[CH]N(Cl)CCO1 + [H] (hydrogen atom) | 4.197 |
| C-H | C=C[C]1CN(Cl)CCO1 + [H] (hydrogen atom) | 3.593 |
| Cl-N | C=CC1C[N]CCO1 + [Cl] (chlorine atom) | 2.532 |

O=C(O)C(C(=O)O)c1ccc([N+](=O)[O-])cc1:

| bond | radicals formed | bond dissociation enthalpy (eV) |
| --- | --- | --- |
| C-H | O=C(O)C(C(=O)O)c1c[c]c([N+](=O)[O-])cc1 + [H] (hydrogen atom) | 5.021 |
| C-H | O=C(O)C(C(=O)O)c1[c]cc([N+](=O)[O-])cc1 + [H] (hydrogen atom) | 4.958 |
| O-H | [O]C(=O)C(C(=O)O)c1ccc([N+](=O)[O-])cc1 + [H] (hydrogen atom) | 4.815 |
| C-O | O=[C]C(C(=O)O)c1ccc([N+](=O)[O-])cc1 + [OH] (hydroxyl radical) | 4.743 |
| C-C | O=C(O)[CH]C(=O)O + O=[N+]([O-])c1cc[c]cc1 | 4.045 |
| C-H | O=C(O)[C](C(=O)O)c1ccc([N+](=O)[O-])cc1 + [H] (hydrogen atom) | 3.910 |
| C-N | O=C(O)C(C(=O)O)c1cc[c]cc1 + O=[N+][O-] | 3.186 |
| C-C | O=[C]O + O=C(O)[CH]c1ccc([N+](=O)[O-])cc1 | 3.122 |

NC(=O)C1CCN(Br)CC1:

| bond | radicals formed | bond dissociation enthalpy (eV) |
| --- | --- | --- |
| N-H | [NH]C(=O)C1CCN(Br)CC1 + [H] (hydrogen atom) | 4.851 |
| C-H | NC(=O)C1[CH]CN(Br)CC1 + [H] (hydrogen atom) | 4.373 |
| C-N | [NH2] (amino radical) + O=[C]C1CCN(Br)CC1 | 4.276 |
| C-H | NC(=O)[C]1CCN(Br)CC1 + [H] (hydrogen atom) | 4.015 |
| C-C | N[C]=O + BrN1CC[CH]CC1 | 3.732 |
| Br-N | NC(=O)C1CC[N]CC1 + [Br] (bromine atom) | 2.126 |

CC(=O)Nc1ccccc1N:

| bond | radicals formed | bond dissociation enthalpy (eV) |
| --- | --- | --- |
| C-H | CC(=O)Nc1c[c]ccc1N + [H] (hydrogen atom) | 4.937 |
| C-H | CC(=O)Nc1ccc[c]c1N + [H] (hydrogen atom) | 4.904 |
| C-H | CC(=O)Nc1[c]cccc1N + [H] (hydrogen atom) | 4.898 |
| C-H | CC(=O)Nc1cc[c]cc1N + [H] (hydrogen atom) | 4.895 |
| C-N | CC([NH])=O + Nc1[c]cccc1 | 4.825 |
| C-N | CC(=O)Nc1[c]cccc1 + [NH2] (amino radical) | 4.573 |
| C-H | [CH2]C(=O)Nc1ccccc1N + [H] (hydrogen atom) | 4.254 |
| N-H | CC(=O)[N]c1ccccc1N + [H] (hydrogen atom) | 4.022 |
| C-C | [CH3] (methyl radical) + Nc1ccccc1N[C]=O | 3.870 |
| N-H | CC(=O)Nc1ccccc1[NH] + [H] (hydrogen atom) | 3.689 |
| C-N | C[C]=O (acetyl radical) + [NH]c1ccccc1N | 3.364 |